Calculated geometry (isolated molecules, Å, at the energy minimum):

28
C10H16O2
H -0.0627 2.0324 -0.9770
C 0.3421 0.6411 2.6363
C 1.0907 -0.8768 0.1592
O 0.6261 1.2183 1.3818
H 0.7945 -1.4938 1.0092
H -3.5085 -0.2443 -0.8540
C -1.3942 -0.4770 -0.2115
H -0.2205 -0.2908 2.5406
H 2.2641 2.3413 -0.2127
H 1.2630 0.4436 3.1944
H -1.4244 0.4593 0.3265
C 0.2314 0.1771 -1.9607
C -2.2192 -1.6005 0.3509
H 2.7721 0.9078 -1.1008
H 1.9450 -1.3770 -0.3041
H -0.1686 -1.7911 -1.3350
C 1.9358 1.3655 -0.5680
H -2.7832 -1.4186 1.2531
H -1.8247 -2.6020 0.2538
H 2.4767 0.3463 1.2462
H 0.9965 2.1110 -2.3935
C 1.5841 0.4929 0.6243
C -2.6525 -0.8990 -0.9095
C -0.0631 -0.8175 -0.8514
H -0.2596 1.3589 3.1871
C 0.7421 1.5250 -1.5135
O 0.0595 -0.1026 -3.1281
H -2.5425 -1.4296 -1.8438

Structure: CO[C@@H]1CCC(=O)[C@H](C2CC2)C1